# Bond lengths and angles (computed, gas phase, atoms numbered as in the SMILES, hydrogens last)

## Fc1ccc([C@@H]2CC[C@H](Br)CC2)cc1

bond	length (Å)
F1-C2	1.345
C2:C3	1.381
C3:C4	1.392
C4:C5	1.393
C5-C6	1.508
C6-C7	1.532
C7-C8	1.524
C8-C9	1.519
C9-Br10	1.970
C9-C11	1.518
C11-C12	1.524
C5:C13	1.397
C13:C14	1.389
C14:C2	1.383
C12-C6	1.532

angle	value (degrees)
F1-C2-C3	119.0
F1-C2-C14	118.9
C3-C2-C14	122.1
C2-C3-C4	118.3
C3-C4-C5	121.5
C4-C5-C6	120.8
C4-C5-C13	118.3
C6-C5-C13	120.9
C5-C6-C7	111.7
C5-C6-C12	111.8
C7-C6-C12	110.3
C6-C7-C8	111.5
C7-C8-C9	112.5
C8-C9-Br10	109.8

## Fc1ccc([C@@H]2CC[C@H](C(F)(F)F)CC2)cc1

bond	length (Å)
F1-C2	1.344
C2:C3	1.381
C3:C4	1.392
C4:C5	1.393
C5-C6	1.508
C6-C7	1.531
C7-C8	1.526
C8-C9	1.531
C9-C10	1.512
C10-F11	1.341
C10-F12	1.341
C10-F13	1.343
C9-C14	1.531
C14-C15	1.526
C5:C16	1.397
C16:C17	1.389
C17:C2	1.383
C15-C6	1.531

angle	value (degrees)
F1-C2-C3	119.0
F1-C2-C17	118.9
C3-C2-C17	122.1
C2-C3-C4	118.3
C3-C4-C5	121.5
C4-C5-C6	120.9
C4-C5-C16	118.2
C6-C5-C16	120.9
C5-C6-C7	111.8
C5-C6-C15	111.8
C7-C6-C15	110.3
C6-C7-C8	111.6
C7-C8-C9	113.7
C8-C9-C10	112.6